Calculated geometry and vibrations (isolated molecules, Å, at the energy minimum)

**N#C[C@@](O)(CO)COc1ccccc1, C10H11NO3**

25
N#C[C@@](O)(CO)COc1ccccc1 C10H11NO3
C 0.617 -0.944 -1.697
C 1.340 1.902 2.627
O -0.852 2.042 1.790
O -0.631 -0.123 0.224
H -2.667 -1.117 -0.888
H 1.014 3.457 1.548
C -1.769 -1.260 -1.472
C 0.569 0.394 0.760
C -1.794 -1.928 -2.685
H -0.645 -2.634 -4.361
H 1.281 -0.407 0.975
H 1.560 -0.572 -1.327
N -0.577 -0.660 3.855
O 1.771 2.892 1.727
C -0.622 -2.111 -3.417
C -0.561 -0.768 -0.982
H 1.015 2.329 3.578
H 1.491 -1.757 -3.473
H 2.182 1.239 2.812
C -0.269 0.111 3.051
H -2.732 -2.311 -3.061
H 1.021 1.122 0.085
C 0.574 -1.619 -2.918
C 0.171 1.106 2.044
H -1.488 1.616 1.204

Harmonic vibrations (cm^-1): 32, 41, 83, 112, 136, 143, 186, 236, 250, 265, 317, 414, 421, 430, 453, 466, 506, 513, 558, 579, 622, 655, 702, 764, 787, 831, 848, 901, 936, 967, 980, 1000, 1016, 1045, 1081, 1092, 1105, 1122, 1160, 1172, 1178, 1196, 1260, 1277, 1300, 1330, 1359, 1373, 1398, 1427, 1435, 1493, 1506, 1514, 1536, 1641, 1653, 2287, 3036, 3046, 3102, 3121, 3188, 3194, 3206, 3214, 3220, 3785, 3815
Zero-point energy: 520.5 kJ/mol
Entropy at 298.15 K (vibrations below 60 cm^-1 counted as 60): 476.6 J/(mol K)
Rotational constants (GHz): 1.413, 0.349, 0.314

**N#C[C@@](O)(CO)Cc1ccc(Cl)cc1, C10H10ClNO2**

24
N#C[C@@](O)(CO)Cc1ccc(Cl)cc1 C10H10ClNO2
H -0.907 -0.361 1.404
Cl -0.899 -4.391 -2.430
H 2.030 -0.809 -1.024
O -0.748 3.195 1.563
N 2.631 -0.154 1.859
C -0.037 -0.241 -0.872
H -1.461 2.695 1.969
H 0.636 2.413 2.896
C 0.746 -2.397 -1.653
C -0.571 -2.801 -1.834
C 0.442 2.496 1.825
C 0.387 1.083 1.236
H -2.643 -2.275 -1.706
C 0.237 1.119 -0.294
H 1.256 3.052 1.363
C 1.639 0.379 1.598
H -0.583 1.802 -0.509
H 1.151 1.539 -0.716
C 1.005 -1.121 -1.172
O -0.721 0.467 1.859
H -2.169 0.005 -0.858
C -1.626 -1.947 -1.549
H 1.554 -3.076 -1.885
C -1.350 -0.670 -1.070

Harmonic vibrations (cm^-1): 36, 53, 69, 127, 131, 155, 174, 235, 257, 310, 327, 362, 376, 411, 420, 428, 432, 498, 518, 568, 612, 643, 683, 737, 765, 834, 848, 857, 912, 945, 969, 987, 1036, 1049, 1091, 1103, 1122, 1130, 1153, 1200, 1232, 1238, 1271, 1316, 1331, 1344, 1387, 1400, 1433, 1440, 1488, 1505, 1532, 1618, 1647, 2283, 3044, 3063, 3123, 3126, 3178, 3189, 3213, 3215, 3778, 3821
Zero-point energy: 483.2 kJ/mol
Entropy at 298.15 K (vibrations below 60 cm^-1 counted as 60): 482.7 J/(mol K)
Rotational constants (GHz): 1.427, 0.292, 0.264

**N#C[C@@](O)(CO)OC(F)(F)F, C4H4F3NO3**

15
N#C[C@@](O)(CO)OC(F)(F)F C4H4F3NO3
H -0.726 -1.583 1.384
F -0.131 -2.366 -0.653
O 0.375 2.346 -0.058
C 1.299 -0.267 0.794
O -0.467 -0.166 -0.836
H -0.159 1.768 1.798
H 0.107 2.198 -0.968
O -0.956 -0.649 1.395
N 2.393 -0.524 1.058
C -0.407 1.532 0.767
C -0.060 -1.296 -1.457
F -0.849 -1.496 -2.493
C -0.128 0.049 0.543
F 1.189 -1.211 -1.890
H -1.479 1.666 0.615

Harmonic vibrations (cm^-1): 51, 86, 109, 123, 184, 206, 235, 345, 356, 380, 390, 412, 462, 504, 552, 607, 627, 659, 727, 770, 867, 984, 1073, 1103, 1139, 1173, 1222, 1247, 1282, 1303, 1393, 1406, 1436, 1503, 2296, 3057, 3148, 3823, 3836
Zero-point energy: 245.7 kJ/mol
Entropy at 298.15 K (vibrations below 60 cm^-1 counted as 60): 425.6 J/(mol K)
Rotational constants (GHz): 1.570, 0.892, 0.834

**N#C[C@@](O)(COC(F)(F)F)C1CC1, C7H8F3NO2**

21
N#C[C@@](O)(COC(F)(F)F)C1CC1 C7H8F3NO2
C 1.519 -0.264 -0.427
C 2.386 0.291 0.667
H 2.404 1.649 -1.077
C 2.657 0.647 -0.769
H -0.419 -0.431 1.399
C -0.796 -0.559 0.386
C -0.360 0.004 -1.961
H -0.872 1.867 -0.242
C -3.047 -0.556 1.044
F -2.733 -0.509 2.342
O 0.052 1.597 -0.254
H 1.635 -1.310 -0.674
H -0.825 -1.613 0.114
N -0.707 -0.185 -3.048
H 3.512 0.207 -1.255
C 0.095 0.226 -0.565
F -3.235 -1.841 0.738
H 3.056 -0.393 1.163
F -4.178 0.094 0.861
H 1.961 1.066 1.286
O -2.105 0.015 0.275

Harmonic vibrations (cm^-1): 18, 46, 70, 95, 126, 151, 181, 229, 253, 278, 354, 385, 427, 443, 459, 479, 564, 619, 626, 632, 684, 764, 797, 838, 874, 922, 944, 968, 1037, 1065, 1087, 1095, 1115, 1137, 1178, 1204, 1209, 1226, 1233, 1280, 1297, 1312, 1350, 1422, 1450, 1468, 1510, 1518, 2286, 3073, 3141, 3158, 3163, 3177, 3249, 3261, 3806
Zero-point energy: 399.1 kJ/mol
Entropy at 298.15 K (vibrations below 60 cm^-1 counted as 60): 469.7 J/(mol K)
Rotational constants (GHz): 1.443, 0.449, 0.396

**N#C[C@@](O)(COC(F)(F)F)c1ccc(F)cc1, C10H7F4NO2**

24
N#C[C@@](O)(COC(F)(F)F)c1ccc(F)cc1 C10H7F4NO2
O -0.421 1.344 1.616
C 0.480 0.566 -1.831
F -1.475 -2.815 2.577
C -1.838 1.186 -0.276
C 0.577 0.715 -0.450
C -0.657 0.629 0.428
C 1.825 0.875 0.146
N -2.767 1.599 -0.827
C -2.446 -2.082 2.025
H -1.153 1.166 2.216
H 3.953 1.018 -0.196
F -3.415 -1.937 2.904
F -2.910 -2.775 0.985
C 1.624 0.571 -2.620
H -0.030 -1.258 1.215
C -0.920 -0.842 0.746
H 1.572 0.464 -3.693
C 2.975 0.887 -0.633
H -1.173 -1.394 -0.157
H 1.894 1.007 1.215
H -0.488 0.463 -2.301
C 2.850 0.730 -2.002
F 3.957 0.741 -2.757
O -2.015 -0.859 1.668

Harmonic vibrations (cm^-1): 15, 26, 43, 48, 109, 131, 138, 179, 206, 244, 251, 320, 390, 403, 416, 421, 434, 444, 461, 466, 535, 590, 608, 626, 629, 642, 669, 732, 765, 833, 835, 857, 890, 948, 965, 981, 986, 1035, 1098, 1116, 1158, 1171, 1182, 1207, 1216, 1272, 1274, 1295, 1312, 1327, 1332, 1390, 1425, 1447, 1506, 1554, 1645, 1660, 2289, 3072, 3141, 3187, 3213, 3221, 3226, 3798
Zero-point energy: 424.7 kJ/mol
Entropy at 298.15 K (vibrations below 60 cm^-1 counted as 60): 519.2 J/(mol K)
Rotational constants (GHz): 0.936, 0.218, 0.205

**N#C[C@@](O)(COc1ccccc1)OC(F)(F)F, C10H8F3NO3**

25
N#C[C@@](O)(COc1ccccc1)OC(F)(F)F C10H8F3NO3
C 3.400 -1.268 -0.884
C 1.895 -3.031 -0.263
F -1.432 3.746 -0.750
O 0.259 0.252 0.066
H -0.070 -2.437 0.351
H -0.928 -0.648 1.503
H -1.550 -0.741 -0.174
H 2.597 0.729 -0.758
H 3.912 -3.357 -0.915
O -1.004 2.096 1.469
C -1.007 -0.127 0.546
N -3.934 0.586 2.116
F -3.102 3.006 -1.872
H 1.682 -4.082 -0.125
H -0.102 2.029 1.128
C 1.169 -0.748 -0.171
H 4.369 -0.940 -1.232
C -2.990 0.905 1.534
F -3.291 3.342 0.248
C -2.476 2.923 -0.713
C 0.895 -2.097 0.009
O -2.097 1.630 -0.550
C 2.418 -0.328 -0.620
C -1.754 1.185 0.766
C 3.144 -2.626 -0.707

Harmonic vibrations (cm^-1): 24, 37, 45, 65, 96, 123, 156, 186, 189, 216, 240, 351, 365, 378, 407, 418, 471, 502, 510, 513, 552, 576, 598, 622, 635, 650, 701, 748, 764, 804, 829, 845, 901, 916, 979, 1001, 1016, 1021, 1044, 1063, 1102, 1122, 1129, 1173, 1197, 1219, 1239, 1254, 1279, 1299, 1318, 1330, 1360, 1391, 1449, 1494, 1507, 1536, 1642, 1653, 2305, 3043, 3106, 3190, 3196, 3207, 3214, 3220, 3749
Zero-point energy: 457.5 kJ/mol
Entropy at 298.15 K (vibrations below 60 cm^-1 counted as 60): 518.7 J/(mol K)
Rotational constants (GHz): 0.978, 0.230, 0.205